## Bonds broken and formed, calculated (gas phase, 298.15 K, bond dissociation enthalpies in kJ/mol, machine-learned potential, ±2 kJ/mol)

CC(=O)NCC=O + CCl (chloromethane) -> CCC(=O)NCC=O + Cl (hydrogen chloride): ΔH -30 kJ/mol
  broken: C-H in CC(=O)NCC=O 412, C-Cl in CCl (chloromethane) 350
  formed: C-C in CCC(=O)NCC=O 361, H-Cl in Cl (hydrogen chloride) 431

CC(=O)Nc1ccc(NC(C)=O)s1 + S (hydrogen sulfide) -> CC(=O)S + CC(=O)Nc1ccc(N)s1: ΔH 44 kJ/mol
  broken: C-N in CC(=O)Nc1ccc(NC(C)=O)s1 301, S-H in S (hydrogen sulfide) 380
  formed: C-S in CC(=O)S 310, N-H in CC(=O)Nc1ccc(N)s1 327